**Geometry of C[C@H]1CCSCS[C@H]([C@@H](O)[C@H]2CCSC2)C1, C12H22OS3, computed (isolated molecules, Å, at the energy minimum)**

38
C[C@H]1CCSCS[C@H]([C@@H](O)[C@H]2CCSC2)C1 C12H22OS3
H 0.22 -4.36 0.13
H 1.38 2.35 -0.75
C -0.56 -3.59 0.09
C -0.93 -1.10 0.44
H -1.34 -3.89 0.80
H -1.08 3.28 0.79
H -2.11 -3.04 -1.35
C -0.44 3.28 -0.10
H -0.43 -0.93 -3.75
H -0.23 -2.68 2.65
H 2.08 0.04 0.13
H -0.70 5.44 -0.22
C -0.44 0.20 -0.20
H -1.62 -1.09 -2.46
H -1.01 2.90 -0.94
C 1.63 3.21 1.20
H -1.32 0.82 -0.37
S -0.11 -2.96 -2.63
C 0.51 1.02 0.70
S 1.45 4.97 0.77
O 1.72 0.34 0.97
H 1.07 -1.53 2.32
C -1.17 -3.59 -1.30
H 1.25 3.04 2.20
C -0.56 -1.21 -2.70
S 0.42 0.02 -1.80
H 1.31 -3.25 2.03
C 0.06 4.69 -0.38
C 0.59 -2.44 1.97
C 0.06 -2.27 0.55
H -1.40 -4.61 -1.60
H -1.31 -0.84 1.43
H 0.01 1.12 1.67
H 0.43 4.77 -1.40
H -1.81 -1.41 -0.13
H 2.68 2.93 1.17
H 0.91 -2.07 -0.11
C 0.80 2.43 0.18

Rotational constants (GHz): 0.832, 0.192, 0.169